**Conformers of N[C@H](C(=O)NCO)C(F)(F)F, calculated (gas phase, atoms numbered as in the SMILES, hydrogens last, from a machine-learned potential, ±0.1 kcal/mol)**

| conformer | shape | relative energy (kcal/mol) |
| --- | --- | --- |
| 1 | H12-N1-C2-C3 74°; N1-C2-C3-O4 -155°; C2-C3-N5-C6 -178°; C3-N5-C6-O7 66°; N5-C6-O7-H18 -69° | 0.00 |
| 2 | H12-N1-C2-C3 38°; N1-C2-C3-O4 -25°; C2-C3-N5-C6 173°; C3-N5-C6-O7 -65°; N5-C6-O7-H18 69° | 0.52 |
| 3 | H12-N1-C2-C3 -143°; N1-C2-C3-O4 17°; C2-C3-N5-C6 -176°; C3-N5-C6-O7 66°; N5-C6-O7-H18 -70°; hydrogen bond N1-H···O4 2.09 Å | 0.80 |
| 4 | H12-N1-C2-C3 -94°; N1-C2-C3-O4 -13°; C2-C3-N5-C6 175°; C3-N5-C6-O7 -66°; N5-C6-O7-H18 70° | 1.13 |